Bond lengths and angles, calculated (gas phase, atoms numbered as in the SMILES, hydrogens last)

O=C(NC1CCCC1)[C@@H]1CC[C@H]2CCCCS[C@H]21

bond: length (Å)
- O1=C2: 1.221
- C2-N3: 1.355
- N3-C4: 1.455
- C4-C5: 1.529
- C5-C6: 1.537
- C6-C7: 1.550
- C7-C8: 1.541
- C2-C9: 1.520
- C9-C10: 1.524
- C10-C11: 1.522
- C11-C12: 1.532
- C12-C13: 1.521
- C13-C14: 1.531
- C14-C15: 1.527
- C15-C16: 1.523
- C16-S17: 1.825
- S17-C18: 1.810
- C8-C4: 1.525
- C18-C9: 1.554
- C18-C12: 1.561

angle: value (degrees)
- O1-C2-N3: 123.0
- O1-C2-C9: 122.8
- N3-C2-C9: 114.2
- C2-N3-C4: 122.1
- N3-C4-C5: 111.3
- N3-C4-C8: 108.7
- C5-C4-C8: 102.2
- C4-C5-C6: 103.9
- C5-C6-C7: 105.6
- C6-C7-C8: 105.5
- C7-C8-C4: 104.3
- C2-C9-C10: 114.3
- C2-C9-C18: 111.7
- C10-C9-C18: 104.6

O=C(NC1CCCC1)[C@@H]1CC[C@H]2CCOC[C@H]2O1

bond: length (Å)
- O1=C2: 1.221
- C2-N3: 1.349
- N3-C4: 1.454
- C4-C5: 1.530
- C5-C6: 1.540
- C6-C7: 1.549
- C7-C8: 1.537
- C2-C9: 1.537
- C9-C10: 1.518
- C10-C11: 1.524
- C11-C12: 1.526
- C12-C13: 1.526
- C13-C14: 1.518
- C14-O15: 1.417
- O15-C16: 1.409
- C16-C17: 1.516
- C17-O18: 1.427
- C8-C4: 1.524
- O18-C9: 1.425
- C17-C12: 1.526

angle: value (degrees)
- O1-C2-N3: 123.7
- O1-C2-C9: 122.5
- N3-C2-C9: 113.7
- C2-N3-C4: 122.7
- N3-C4-C5: 111.3
- N3-C4-C8: 108.9
- C5-C4-C8: 102.3
- C4-C5-C6: 104.5
- C5-C6-C7: 105.8
- C6-C7-C8: 105.3
- C7-C8-C4: 104.0
- C2-C9-C10: 112.4
- C2-C9-O18: 111.1
- C10-C9-O18: 112.6

O=C(NC1CCCC1)[C@@H]1CCO[C@H]2CSN[C@@H]21

bond: length (Å)
- O1=C2: 1.224
- C2-N3: 1.347
- N3-C4: 1.455
- C4-C5: 1.524
- C5-C6: 1.537
- C6-C7: 1.549
- C7-C8: 1.540
- C2-C9: 1.534
- C9-C10: 1.534
- C10-C11: 1.522
- C11-O12: 1.432
- O12-C13: 1.404
- C13-C14: 1.514
- C14-S15: 1.808
- S15-N16: 1.760
- N16-C17: 1.479
- C8-C4: 1.530
- C17-C9: 1.531
- C17-C13: 1.526

angle: value (degrees)
- O1-C2-N3: 123.1
- O1-C2-C9: 121.4
- N3-C2-C9: 115.4
- C2-N3-C4: 121.7
- N3-C4-C5: 109.0
- N3-C4-C8: 111.5
- C5-C4-C8: 102.3
- C4-C5-C6: 103.9
- C5-C6-C7: 105.4
- C6-C7-C8: 105.8
- C7-C8-C4: 104.5
- C2-C9-C10: 110.4
- C2-C9-C17: 115.2
- C10-C9-C17: 105.7